Computed electron affinities of radicals (isolated molecules, 298.15 K, from a machine-learned potential, ±1.8 kJ/mol):

radical: anion; electron affinity (kJ/mol)
N#C[C](N)CO: N#C[C-](N)CO; 125.0
N#C[C](N)CC=O: N#C[C-](N)CC=O; 136.7
N#CC([NH])CC=O: N#CC([NH-])CC=O; 201.4
N#CC([NH])(N)CB(O)O: N#CC([NH-])(N)CB(O)O; 213.2
N#CC([NH])CO: N#CC([NH-])CO; 213.2
N#CC([NH])(CF)CF: N#CC([NH-])(CF)CF; 221.8
N#CC(N)[CH]C=O: N#CC(N)[CH-]C=O; 261.3
N#CC(N)C[O]: N#CC(N)C[O-]; 265.5
C#CC(C)([O])C#N: C#CC(C)([O-])C#N; 310.9
[C]#CC(C)(O)C#N: [C-]#CC(C)(O)C#N; 369.4
N#CC(N)(N)CB([O])O: N#CC(N)(N)CB([O-])O; 375.0